Binding of pairs of molecules (computed, isolated molecules, best geometry found, against the relaxed molecules far apart, from a machine-learned potential, ±0.4 kJ/mol)

pair                                          interaction energy (kJ/mol)
N#CC/C=N/O with N-methylacetamide (CNC(C)=O)  -32.5